# Geometry and vibrations (calculated, gas phase, Å, at the energy minimum)

## N#C[C@H]1C(=O)N[C@H]1C(=O)O, C5H4N2O3

14
N#C[C@H]1C(=O)N[C@H]1C(=O)O
N -1.0304 -2.5747 -0.6924
C -1.1134 -1.4569 -0.4097
C -1.1807 -0.0533 -0.0525
C -1.0447 0.2673 1.4699
O -1.6385 -0.0514 2.4528
N 0.0286 1.0820 1.2232
C 0.1360 0.7793 -0.1915
C 1.3620 -0.0208 -0.5633
O 2.1896 -0.4001 0.2169
O 1.3950 -0.2386 -1.8843
H -2.0452 0.4211 -0.5089
H 0.7392 1.4069 1.8586
H 0.0414 1.6380 -0.8533
H 2.1609 -0.7988 -2.0655

Frequencies (harmonic, cm-1): 58, 60, 102, 139, 216, 303, 379, 386, 448, 498, 535, 598, 628, 692, 738, 792, 822, 930, 984, 1069, 1096, 1137, 1178, 1188, 1265, 1322, 1330, 1380, 1440, 1833, 1893, 2300, 3101, 3128, 3624, 3769
Zero-point energy: 59.1 kcal/mol
Entropy at 298.15 K (vibrations below 60 cm^-1 counted as 60): 398.3 J/(mol K)
Rotational constants (GHz): 1.944, 1.258, 0.924

## N#C[C@H]1C(=O)N[C@@H]1C(=O)O, C5H4N2O3

14
N#C[C@H]1C(=O)N[C@@H]1C(=O)O
N -2.7409 -1.6654 1.0260
C -1.7119 -1.1444 0.9472
C -0.4232 -0.4939 0.8151
C 0.8176 -1.4257 0.6405
O 1.3741 -2.2219 1.3314
N 1.0287 -0.9430 -0.6229
C -0.0541 0.0209 -0.6108
C 0.3956 1.4605 -0.6553
O 1.5364 1.8177 -0.7560
O -0.6563 2.2878 -0.5667
H -0.2763 0.2412 1.6035
H 1.8557 -0.9737 -1.1967
H -0.8306 -0.1507 -1.3543
H -0.3148 3.1906 -0.6012

Frequencies (harmonic, cm-1): 37, 62, 111, 149, 192, 299, 376, 396, 436, 474, 531, 596, 664, 687, 722, 759, 880, 963, 995, 1060, 1088, 1149, 1172, 1180, 1260, 1320, 1337, 1384, 1441, 1830, 1892, 2299, 3099, 3115, 3626, 3769
Zero-point energy: 59.1 kcal/mol
Entropy at 298.15 K (vibrations below 60 cm^-1 counted as 60): 399.2 J/(mol K)
Rotational constants (GHz): 1.931, 1.107, 0.765

## CN[C@H](O)[C@H]1[C@H](OCc2ccncc2)CC[C@@H]1Nc1ccco1, C17H23N3O3

46
CN[C@H](O)[C@H]1[C@H](OCc2ccncc2)CC[C@@H]1Nc1ccco1
C -0.9018 2.1558 -3.6742
N -0.5681 1.1155 -2.7116
C 0.1439 1.5928 -1.5588
O 1.5149 1.7555 -1.8908
C -0.0379 0.6375 -0.3876
C 0.7762 1.0432 0.8622
O 1.5800 -0.0292 1.3372
C 2.7294 -0.2402 0.5538
C 3.5849 -1.3047 1.1762
C 4.7494 -1.7197 0.5345
C 5.5378 -2.6935 1.1285
N 5.2482 -3.2741 2.2976
C 4.1292 -2.8706 2.9005
C 3.2718 -1.9002 2.3902
C -0.2616 1.3285 1.9440
C -1.4092 0.3866 1.6039
C -1.5019 0.5536 0.0858
N -2.2433 -0.4533 -0.6540
C -3.6162 -0.4678 -0.4747
C -4.5093 0.4204 0.0371
C -5.8022 -0.1715 -0.1792
C -5.5889 -1.3580 -0.7860
O -4.2431 -1.5547 -0.9801
H -1.5491 2.9351 -3.2559
H 0.0128 2.6289 -4.0256
H -1.4028 1.7097 -4.5298
H -1.3841 0.5855 -2.4317
H -0.1856 2.5968 -1.2489
H 1.6903 1.0690 -2.5425
H 0.2902 -0.3561 -0.7090
H 1.4202 1.9018 0.6551
H 3.3011 0.6913 0.4675
H 2.4621 -0.5393 -0.4661
H 5.0431 -1.2909 -0.4149
H 6.4470 -3.0273 0.6452
H 3.9036 -3.3465 3.8465
H 2.3804 -1.6137 2.9262
H -0.5952 2.3651 1.8594
H 0.1607 1.1861 2.9359
H -2.3413 0.6144 2.1167
H -1.1302 -0.6436 1.8368
H -1.9865 1.5132 -0.1280
H -1.8440 -1.3789 -0.5716
H -4.2889 1.3584 0.5125
H -6.7580 0.2384 0.0940
H -6.2281 -2.1495 -1.1265

Frequencies (harmonic, cm-1): 12, 16, 30, 41, 45, 68, 70, 102, 114, 117, 140, 178, 184, 201, 213, 239, 261, 275, 300, 334, 342, 362, 381, 384, 446, 474, 489, 499, 539, 575, 602, 605, 612, 644, 677, 678, 718, 725, 739, 756, 780, 804, 810, 831, 863, 866, 892, 896, 920, 940, 958, 970, 979, 990, 1000, 1005, 1008, 1026, 1039, 1049, 1081, 1089, 1090, 1096, 1102, 1128, 1132, 1141, 1153, 1155, 1166, 1177, 1188, 1225, 1227, 1236, 1240, 1244, 1264, 1275, 1275, 1278, 1291, 1301, 1316, 1322, 1348, 1352, 1366, 1377, 1391, 1404, 1420, 1422, 1432, 1449, 1464, 1484, 1500, 1502, 1508, 1516, 1520, 1533, 1545, 1574, 1612, 1652, 1654, 2947, 2989, 2991, 3009, 3021, 3036, 3038, 3046, 3053, 3093, 3118, 3125, 3136, 3168, 3172, 3186, 3222, 3261, 3274, 3302, 3515, 3544, 3794
Zero-point energy: 244.6 kcal/mol
Entropy at 298.15 K (vibrations below 60 cm^-1 counted as 60): 644.7 J/(mol K)
Rotational constants (GHz): 0.404, 0.119, 0.104